**Calculated enthalpies of isomers (isolated molecules, 298.15 K)**

C6H5NO2 (±1.7 kJ/mol):

isomer	relative enthalpy (kJ/mol)
C#CCC(=O)OCC#N	252
N#Cc1ccoc1CO	151
C#C[C@H]1CC(=O)NC1=O	128
O=C(O)c1cccnc1 (3-carboxypyridine)	0

C15H24N4O2 (±4 kJ/mol):

isomer	relative enthalpy (kJ/mol)
CC(=O)N[C@H]1CC[C@H](Cc2ccccn2)[C@@H](NN)[C@@H](O)C1	95
CC(C)(C)c1cnc(NC(=O)[C@H]2CO[C@@H]3CNCC[C@@H]32)[nH]1	0

C9H21N3 (±0.9 kJ/mol):

isomer	relative enthalpy (kJ/mol)
CN(C)[C@H]1CCC[C@H](N(C)C)N1	3
CN(C)[C@H]1CCC[C@@H](N(C)C)N1	0

C7H8F3NO (±2 kJ/mol):

isomer	relative enthalpy (kJ/mol)
C#CCN(C)/C=C/OC(F)(F)F	188
C#CCN(C)C(=O)CC(F)(F)F	66
C#CCC(=O)N(C)CC(F)(F)F	58
C#CCCC(=O)NCC(F)(F)F	19
CC(=O)NCC#CCC(F)(F)F	16
C=C[C@H](N/C=C\C=O)C(F)(F)F	12
C=C(C)CC(=O)/N=C/C(F)(F)F	11
CC#CCC(=O)NCC(F)(F)F	0

C10H10N2O4 (±3 kJ/mol):

isomer	relative enthalpy (kJ/mol)
CC(=O)O/C=N\OC(=O)Cc1ccncc1	1
CC(=O)OCC(=O)O/N=C/c1ccncc1	0

C14H14 (±1 kJ/mol):

isomer	relative enthalpy (kJ/mol)
C=C[C@@H]1C=C[C@@H](c2ccccc2)C=C1	0
C=C[C@@H]1C=C[C@H](c2ccccc2)C=C1	0

C14H10 (±3 kJ/mol):

isomer	relative enthalpy (kJ/mol)
C#Cc1ccc2cccc(C=C)c2c1	250
C#Cc1ccccc1-c1ccccc1	215
C#Cc1cccc(-c2ccccc2)c1	211
C(#Cc1ccccc1)c1ccccc1	205
c1ccc2c(c1)ccc1ccccc12	0

C7H8F2O4 (±1 kJ/mol):

isomer	relative enthalpy (kJ/mol)
O=C(O)C[C@H](O)/C=C/C(=O)C(F)F	5
O=C(O)C[C@H](O)/C=C\C(=O)C(F)F	0